Bond strengths (calculated, isolated molecules, 298.15 K, machine-learned potential, ±2 kJ/mol):

**CN(C)CS(=O)(=O)NCS**

bond: radicals formed, bond dissociation enthalpy (kJ/mol)
N-S: CN(C)C[S](=O)=O + [NH]CS, 275
C-S: [CH2]N(C)C + O=[S](=O)NCS, 282
C-S: [CH2]NS(=O)(=O)CN(C)C + [SH], 294
C-N: [CH3] + C[N]CS(=O)(=O)NCS, 329
C-N: C[N]C + [CH2]S(=O)(=O)NCS, 343
C-N: CN(C)CS([NH])(=O)=O + [CH2]S, 351
S-H: CN(C)CS(=O)(=O)NC[S] + [H], 357
C-H: CN(C)CS(=O)(=O)N[CH]S + [H], 388
C-H: CN(C)[CH]S(=O)(=O)NCS + [H], 391
C-H: [CH2]N(C)CS(=O)(=O)NCS + [H], 395
N-H: CN(C)CS(=O)(=O)[N]CS + [H], 427

**CN(C)CS(=O)(=O)NCS(C)(=O)=O**

N-S: CN(C)C[S](=O)=O + CS(=O)(=O)C[NH], 280
C-S: [CH2]NS(=O)(=O)CN(C)C + C[S](=O)=O, 280
C-S: [CH2]N(C)C + CS(=O)(=O)CN[S](=O)=O, 286
C-S: CN(C)CS(=O)(=O)NC[S](=O)=O + [CH3], 295
C-N: [CH3] + C[N]CS(=O)(=O)NCS(C)(=O)=O, 335
C-N: C[N]C + [CH2]S(=O)(=O)NCS(C)(=O)=O, 343
C-H: CN(C)[CH]S(=O)(=O)NCS(C)(=O)=O + [H], 376
C-N: CN(C)CS([NH])(=O)=O + [CH2]S(C)(=O)=O, 387
C-H: CN(C)CS(=O)(=O)N[CH]S(C)(=O)=O + [H], 390
C-H: [CH2]N(C)CS(=O)(=O)NCS(C)(=O)=O + [H], 392
N-H: CN(C)CS(=O)(=O)[N]CS(C)(=O)=O + [H], 436
C-H: [CH2]S(=O)(=O)CNS(=O)(=O)CN(C)C + [H], 438

**CNS(=O)(=O)CBr**

C-Br: [CH2]S(=O)(=O)NC + [Br], 290
C-S: CN[S](=O)=O + [CH2]Br, 292
N-S: C[NH] + O=[S](=O)CBr, 323
C-N: [CH3] + [NH]S(=O)(=O)CBr, 376
C-H: [CH2]NS(=O)(=O)CBr + [H], 401
C-H: CNS(=O)(=O)[CH]Br + [H], 413
N-H: C[N]S(=O)(=O)CBr + [H], 426

**CNS(=O)(=O)CC(C)=O**

C-S: CN[S](=O)=O + [CH2]C(C)=O, 286
N-S: C[NH] + CC(=O)C[S](=O)=O, 324
C-C: [CH2]S(=O)(=O)NC + C[C]=O, 360
C-C: CNS(=O)(=O)C[C]=O + [CH3], 367
C-N: [CH3] + CC(=O)CS([NH])(=O)=O, 380
C-H: [CH2]NS(=O)(=O)CC(C)=O + [H], 403
C-H: CNS(=O)(=O)[CH]C(C)=O + [H], 408
C-H: [CH2]C(=O)CS(=O)(=O)NC + [H], 409
N-H: C[N]S(=O)(=O)CC(C)=O + [H], 431

**CNS(=O)(=O)CC(C)C**

N-S: C[NH] + CC(C)C[S](=O)=O, 307
C-S: CN[S](=O)=O + [CH2]C(C)C, 310
C-C: C[CH]CS(=O)(=O)NC + [CH3], 363
C-N: [CH3] + CC(C)CS([NH])(=O)=O, 364
C-C: [CH2]S(=O)(=O)NC + C[CH]C, 378
C-H: CNS(=O)(=O)C[C](C)C + [H], 397
C-H: [CH2]NS(=O)(=O)CC(C)C + [H], 399
N-H: C[N]S(=O)(=O)CC(C)C + [H], 416
C-H: CNS(=O)(=O)[CH]C(C)C + [H], 418
C-H: [CH2]C(C)CS(=O)(=O)NC + [H], 427

**CNS(=O)(=O)CC(F)(F)F**

C-S: CN[S](=O)=O + [CH2]C(F)(F)F, 292
N-S: C[NH] + O=[S](=O)CC(F)(F)F, 318
C-N: [CH3] + [NH]S(=O)(=O)CC(F)(F)F, 372
C-H: [CH2]NS(=O)(=O)CC(F)(F)F + [H], 397
C-C: [CH2]S(=O)(=O)NC + F[C](F)F, 403
N-H: C[N]S(=O)(=O)CC(F)(F)F + [H], 421
C-H: CNS(=O)(=O)[CH]C(F)(F)F + [H], 430
C-F: CNS(=O)(=O)C[C](F)F + [F], 522